Reaction enthalpies from bond strengths, calculated (isolated molecules, 298.15 K, bond dissociation enthalpies in kJ/mol, ±2 kJ/mol):

O=C1CCC(C(F)F)N1 + Cl -> FC(F)Cl + O=C1CCCN1; broken C-C in O=C1CCC(C(F)F)N1 371.3, Cl-H in Cl 431.1; formed C-Cl in FC(F)Cl 360.9, C-H in O=C1CCCN1 389.0; ΔH 802.4 - 749.9 = 52.5 kJ/mol

CC(=O)C1(S)CC1 + Cl -> CC(=O)Cl + SC1CC1; broken C-C in CC(=O)C1(S)CC1 364.6, Cl-H in Cl 431.1; formed C-Cl in CC(=O)Cl 352.4, C-H in SC1CC1 423.0; ΔH 795.7 - 775.4 = 20.3 kJ/mol

C=C(C)C1CCCC1=O + OO -> O + C=C(C)C1CCC(O)C1=O; broken H-C in C=C(C)C1CCCC1=O 382.3, O-O in OO 209.5; formed H-O in O 496.4, C-O in C=C(C)C1CCC(O)C1=O 363.8; ΔH 591.8 - 860.2 = -268.4 kJ/mol

CCCC(=O)C(=O)O + S -> CS + CCC(=O)C(=O)O; broken C-C in CCCC(=O)C(=O)O 375.4, S-H in S 380.5; formed C-S in CS 311.1, C-H in CCC(=O)C(=O)O 426.3; ΔH 755.9 - 737.4 = 18.5 kJ/mol